Bond strengths of O=C([SiH3])C1CO1, calculated (isolated molecules, 298.15 K, some bonds left out, ±0.4 kcal/mol)

bond	radicals formed	bond dissociation enthalpy (kcal/mol)
C-Si	O=[C]C1CO1 + [SiH3]	73.8
C-C	O=[C][SiH3] + [CH]1CO1	81.2
Si-H	O=C([SiH2])C1CO1 + [H]	89.5
C-H	O=C([SiH3])C1[CH]O1 + [H]	104.6